Acidities (computed, gas phase, 298.15 K, ±0.6 kcal/mol)

CCc1cccc(S(=O)(=O)NC)c1

| ion formed | atom | deprotonation enthalpy (kcal/mol) |
| --- | --- | --- |
| CCc1cccc(S(=O)(=O)[N-]C)c1 | N | 344.9 |

CCc1cccc(S(=O)(=O)NCC#N)c1

| ion formed | atom | deprotonation enthalpy (kcal/mol) |
| --- | --- | --- |
| CCc1cccc(S(=O)(=O)[N-]CC#N)c1 | N | 331.6 |
| CCc1cccc(S(=O)(=O)N[CH-]C#N)c1 | C | 351.6 |

CCc1cccc(S(=O)(=O)NCC(C)(C)C)c1

| ion formed | atom | deprotonation enthalpy (kcal/mol) |
| --- | --- | --- |
| CCc1cccc(S(=O)(=O)[N-]CC(C)(C)C)c1 | N | 341.8 |

CCc1cccc(S(=O)(=O)NCC(C)C)c1

| ion formed | atom | deprotonation enthalpy (kcal/mol) |
| --- | --- | --- |
| CCc1cccc(S(=O)(=O)[N-]CC(C)C)c1 | N | 342.7 |

CCc1cccc(S(=O)(=O)NCC(F)(F)F)c1

| ion formed | atom | deprotonation enthalpy (kcal/mol) |
| --- | --- | --- |
| CCc1cccc(S(=O)(=O)[N-]CC(F)(F)F)c1 | N | 333.5 |

CCc1cccc(S(=O)(=O)NCC2CC2)c1

| ion formed | atom | deprotonation enthalpy (kcal/mol) |
| --- | --- | --- |
| CCc1cccc(S(=O)(=O)[N-]CC2CC2)c1 | N | 343.2 |

CCc1cccc(S(=O)(=O)NCC=O)c1

| ion formed | atom | deprotonation enthalpy (kcal/mol) |
| --- | --- | --- |
| CCc1cccc(S(=O)(=O)[N-]CC=O)c1 | N | 336.9 |
| CCc1cccc(S(=O)(=O)N[CH-]C=O)c1 | C | 339.3 |